## Tautomers (computed, isolated molecules, 298.15 K, from a machine-learned potential, ±3 kJ/mol)

tautomer A: tautomer B | ΔH (A to B) (kJ/mol) | ΔG (A to B) (kJ/mol)
- NC(=O)c1cccc(C(=O)OCF)c1: N=C(O)c1cccc(C(=O)OCF)c1 | 50.2 | 51.4
- NC(=O)c1cccc(C(=O)OCO)c1: N=C(O)c1cccc(C(=O)OCO)c1 | 49.0 | 50.2
- NC(=O)c1cccc(C(=O)OC[N+](=O)[O-])c1: N=C(O)c1cccc(C(=O)OC[N+](=O)[O-])c1 | 49.8 | 50.9
- NC(=O)c1cccc(C(=O)OC[N+](=O)[O-])c1: N=C(O)c1cccc(C(=O)OC=[N+]([O-])O)c1 | 117.7 | 115.6
- NC(=O)c1cccc(C(=O)OC[N+](=O)[O-])c1: NC(=O)c1cccc(C(=O)OC=[N+]([O-])O)c1 | 65.5 | 61.6
- NCCOC(=O)c1cccc(O)c1: NCCOC(=O)C1=CC=CC(=O)C1 | 76.2 | 72.6